# Conformers of C=CO[C@H](/C=C/C(F)F)c1ccc(C#N)cc1, computed (gas phase, atoms numbered as in the SMILES, hydrogens last, ±0.004 eV)

conformer: shape, energy above the lowest (eV)
- 1: C1-C2-O3-C4 -3°; C2-O3-C4-C5 -162°; O3-C4-C5-C6 -131°; C5-C6-C7-F8 -123°; O3-C4-C10-C11 36°, 0.000
- 2: C1-C2-O3-C4 -3°; C2-O3-C4-C5 -166°; O3-C4-C5-C6 -3°; C5-C6-C7-F8 3°; O3-C4-C10-C11 -143°, 0.008
- 3: C1-C2-O3-C4 -4°; C2-O3-C4-C5 -162°; O3-C4-C5-C6 -129°; C5-C6-C7-F8 -5°; O3-C4-C10-C11 -148°, 0.028
- 4: C1-C2-O3-C4 7°; C2-O3-C4-C5 -82°; O3-C4-C5-C6 -4°; C5-C6-C7-F8 -121°; O3-C4-C10-C11 -133°, 0.036
- 5: C1-C2-O3-C4 1°; C2-O3-C4-C5 -79°; O3-C4-C5-C6 -132°; C5-C6-C7-F8 -122°; O3-C4-C10-C11 -142°, 0.056